Computed geometry (gas phase, Å, at the energy minimum):

22
C9H7NO5
H -0.9451 1.4960 2.1612
O -0.1586 2.9646 -1.3584
H 0.7890 -2.8457 1.2893
C 0.6811 3.0023 -0.5036
C 0.0797 -0.8054 1.2524
O -0.3598 -3.8872 -2.2488
O 1.8551 3.6092 -0.6321
H -1.1358 -1.6338 -2.3226
C -1.0073 -0.1192 -0.7881
H -1.4908 0.6477 -1.3760
C 0.4911 2.3489 0.8765
N 0.0567 -3.6749 -1.1202
C -0.7678 1.5555 1.0899
C -0.8062 -1.3829 -1.3271
C -0.5742 0.1742 0.5042
H -1.5973 2.0579 0.5977
C 0.2906 -2.0720 0.7275
C -0.1606 -2.3358 -0.5562
O 1.3721 2.4770 1.6962
H 2.3226 3.4923 0.2113
H 0.4244 -0.5761 2.2517
O 0.6411 -4.4925 -0.4252

Structure: O=C(O)C(=O)Cc1ccc([N+](=O)[O-])cc1

20
C7H10O3
H -2.6318 1.6402 0.1533
C 0.2369 -1.6237 -1.3648
O -1.7991 0.2607 -0.5074
C -0.6580 0.5154 -0.1620
C 1.3146 -2.3138 -0.4993
H 2.2904 -2.2897 -0.9802
H 0.6343 2.0729 0.5823
O -1.0023 3.8683 1.3169
C -0.3454 1.6489 0.7903
H 0.3841 -1.6000 -2.4406
H 2.0743 -0.7793 0.9951
H 1.2463 0.3104 -1.0722
H -0.2757 1.2030 1.7880
H -0.7636 -1.9927 -1.1485
C 0.5027 -0.3247 -0.5867
C 1.1731 -1.1749 0.5343
H 0.4518 -1.4296 1.3108
H 1.1116 -3.3239 -0.1548
O -2.6011 2.5353 0.5477
C -1.3428 2.7972 0.8981

Structure: O=C(O)CC(=O)C1CCC1

21
C9H8O4
C 1.3117 0.6249 -0.5338
H -0.4019 -1.7645 -0.1949
H -3.9641 1.6676 -0.0270
C 3.1966 -0.5573 0.5234
H -4.5395 -0.6701 -0.5918
H 4.6758 -1.3268 1.3589
H -1.5966 2.2798 0.4492
C -2.5165 -1.3705 -0.4319
C -3.5143 -0.4010 -0.3829
O 4.4184 -0.4409 1.0734
O 0.4140 0.6273 0.4797
C -0.8990 0.2845 0.1466
H 3.3699 1.1175 -0.7709
C -1.1961 -1.0323 -0.1641
C 2.7038 0.7750 0.0172
O 2.6006 -1.5966 0.4477
H 2.7286 1.4905 0.8367
C -1.8722 1.2652 0.2012
C -3.1918 0.9131 -0.0655
O 1.0378 0.5072 -1.6920
H -2.7653 -2.3925 -0.6791

Structure: O=C(O)CC(=O)Oc1ccccc1

16
C5H6O5
H -0.3668 -1.5118 1.2801
C 0.5538 -1.0745 0.8966
H 0.3736 0.8947 1.7768
O -0.0014 3.1509 -0.0428
H 1.3523 -1.3645 1.5790
C -0.8220 2.3474 -0.3845
O 1.0631 -1.0866 -1.4565
H 1.0374 -3.3567 -1.2692
O -1.6493 0.1349 -0.3331
O 0.8415 -3.0388 -0.3788
H 1.3398 0.8673 0.3274
C 0.4553 0.4320 0.7907
C 0.8426 -1.6957 -0.4428
C -0.7399 0.8625 -0.0011
H -2.3836 1.8033 -1.2277
O -1.8963 2.6356 -1.1140

Structure: O=C(O)CCC(=O)C(=O)O

11
C3H4F2OS
C 0.2799 1.0150 0.1357
O -0.4391 1.6872 -0.5555
S 1.2732 1.6702 1.4539
H 1.2146 -0.6265 -0.8229
C -0.8342 -1.1114 -0.5217
H 0.8929 2.9338 1.2323
H 0.7823 -0.9666 0.8565
F -0.6056 -2.4176 -0.8137
F -1.7439 -1.0782 0.4850
H -1.2718 -0.6291 -1.3914
C 0.4517 -0.4769 -0.0581

Structure: O=C(S)CC(F)F